**Computed bonds broken and formed (isolated molecules, 298.15 K, bond dissociation enthalpies in kJ/mol, ±2 kJ/mol)**

C=COC(C=CF)C(=O)OC + C -> C=COC(C=CC)C(=O)OC + F; broken C-F in C=COC(C=CF)C(=O)OC 519.1, C-H in C 438.0; formed C-C in C=COC(C=CC)C(=O)OC 430.0, F-H in F 570.3; ΔH 957.1 - 1000.3 = -43.2 kJ/mol